Calculated positions (bohr), relaxed molecules. Atoms in the order of the SMILES, hydrogens last

**CC(=O)O/C=C(/C)C(C)=O**

C1: at (6.196, 0.380, 0.489)
C2: at (3.970, 1.836, -0.465)
O3: at (4.010, 3.861, -1.470)
O4: at (1.795, 0.497, -0.023)
C5: at (-0.428, 1.595, -0.790)
C6: at (-2.687, 0.492, -0.505)
C7: at (-4.997, 1.864, -1.412)
C8: at (-3.162, -2.035, 0.644)
C9: at (-1.028, -3.650, 1.611)
O10: at (-5.335, -2.776, 0.779)
H11: at (7.909, 1.443, 0.126)
H12: at (6.279, -1.447, -0.451)
H13: at (5.983, 0.037, 2.505)
H14: at (-0.202, 3.432, -1.649)
H15: at (-4.495, 3.685, -2.226)
H16: at (-5.986, 0.747, -2.829)
H17: at (-6.315, 2.159, 0.138)
H18: at (-1.830, -5.387, 2.348)
H19: at (0.020, -2.666, 3.082)
H20: at (0.303, -4.066, 0.100)

**CC(=O)NCP(C)(C)=O**

C1: at (4.000, 0.808, -4.859)
C2: at (1.410, 0.755, -3.677)
O3: at (-0.399, -0.223, -4.717)
N4: at (1.220, 1.929, -1.394)
C5: at (-1.101, 1.851, 0.044)
P6: at (-0.657, -0.248, 2.731)
C7: at (-3.506, 0.064, 4.558)
C8: at (-0.740, -3.375, 1.412)
O9: at (1.696, 0.363, 4.110)
H10: at (4.462, -1.083, -5.517)
H11: at (3.941, 2.047, -6.499)
H12: at (5.458, 1.470, -3.571)
H13: at (2.808, 2.372, -0.449)
H14: at (-1.585, 3.730, 0.746)
H15: at (-2.596, 1.191, -1.206)
H16: at (-3.449, -1.277, 6.117)
H17: at (-5.174, -0.300, 3.408)
H18: at (-3.598, 1.967, 5.333)
H19: at (-2.521, -3.732, 0.445)
H20: at (-0.474, -4.744, 2.925)
H21: at (0.800, -3.569, 0.063)